## Calculated heats of reaction (isolated molecules, 298.15 K, ±0.03 eV)

reaction	type	ΔH (eV)	Gibbs energy of reaction (eV)
N#CCCC=[N+]=[N-] + O → [N-]=[N+]=CCCC(N)=O	addition of water to the C≡N bond	-0.789	-0.324
N#CCCC=[N+]=[N-] + C → C=[N+]=[N-] + CCCC#N	exchange of groups with methane	0.071	0.026
N#CC(=O)C=CC(O)C=O + ClCl → N#CC(=O)C=CC(O)(Cl)C=O + Cl	chlorination of a saturated carbon	-1.331	-1.299
N#CC(=O)C=CC(O)C=O + [H][H] → N#CC(=O)CCC(O)C=O	hydrogenation of the C=C bond	-1.244	-0.867
CC(=O)Nc1cc(C(C)(C)C)no1 + ClCl → CC(C)(C)c1cc(NC(=O)CCl)on1 + Cl	chlorination of a saturated carbon	-1.169	-1.115
CC(=O)Nc1cc(C(C)(C)C)no1 + ClCl → CC(=O)Nc1cc(C(C)(C)CCl)no1 + Cl	chlorination of a saturated carbon	-1.232	-1.200